**Vibrations (computed, gas phase, harmonic)**

O=P(O)(O)Oc1cccc(CF)c1, C7H8FO4P

Harmonic vibrations (cm^-1): 15, 22, 53, 82, 153, 186, 201, 220, 240, 278, 324, 382, 415, 432, 444, 472, 517, 541, 590, 631, 701, 740, 802, 858, 895, 919, 927, 959, 996, 999, 1020, 1048, 1054, 1062, 1086, 1108, 1178, 1183, 1275, 1281, 1311, 1332, 1347, 1405, 1480, 1511, 1531, 1642, 1660, 3054, 3104, 3195, 3196, 3216, 3222, 3856, 3860
Zero-point energy: 94.7 kcal/mol
Entropy at 298.15 K (vibrations below 60 cm^-1 counted as 60): 474.0 J/(mol K)
Rotational constants (GHz): 1.545, 0.373, 0.325

O=P(O)(O)Oc1cccc(Cc2ccccc2)c1, C13H13O4P

Harmonic vibrations (cm^-1): 11, 17, 29, 43, 60, 92, 124, 175, 185, 221, 233, 277, 306, 325, 368, 391, 410, 417, 448, 464, 471, 518, 542, 555, 598, 628, 646, 704, 713, 720, 774, 798, 833, 859, 868, 900, 917, 924, 937, 949, 955, 988, 990, 1006, 1010, 1019, 1021, 1049, 1057, 1060, 1094, 1105, 1170, 1176, 1183, 1187, 1199, 1229, 1276, 1300, 1330, 1334, 1347, 1352, 1363, 1475, 1485, 1492, 1530, 1532, 1632, 1643, 1650, 1656, 3046, 3095, 3169, 3173, 3180, 3186, 3187, 3196, 3198, 3207, 3218, 3846, 3861
Zero-point energy: 150.0 kcal/mol
Entropy at 298.15 K (vibrations below 60 cm^-1 counted as 60): 547.7 J/(mol K)
Rotational constants (GHz): 0.514, 0.301, 0.218

O=P(O)(O)Oc1cccc(S)c1, C6H7O4PS

Harmonic vibrations (cm^-1): 21, 49, 84, 132, 143, 184, 205, 229, 238, 301, 344, 399, 412, 424, 446, 472, 519, 553, 613, 685, 695, 793, 828, 888, 905, 910, 942, 959, 988, 996, 1019, 1055, 1062, 1100, 1133, 1181, 1248, 1298, 1330, 1347, 1462, 1516, 1634, 1639, 2718, 3188, 3203, 3209, 3221, 3856, 3862
Zero-point energy: 81.0 kcal/mol
Entropy at 298.15 K (vibrations below 60 cm^-1 counted as 60): 464.4 J/(mol K)
Rotational constants (GHz): 1.409, 0.420, 0.350

C=CCc1cccc(P(C)(C)=O)c1, C11H15OP

Harmonic vibrations (cm^-1): 25, 36, 85, 109, 117, 146, 182, 206, 231, 246, 258, 271, 301, 354, 386, 433, 444, 464, 536, 562, 650, 685, 717, 732, 743, 812, 851, 862, 871, 909, 918, 935, 941, 952, 954, 964, 1010, 1015, 1024, 1080, 1108, 1137, 1185, 1206, 1237, 1256, 1315, 1323, 1325, 1334, 1344, 1368, 1450, 1453, 1455, 1460, 1464, 1476, 1484, 1514, 1625, 1647, 1690, 3026, 3043, 3045, 3061, 3136, 3139, 3143, 3145, 3145, 3151, 3156, 3173, 3191, 3204, 3241
Zero-point energy: 145.6 kcal/mol
Entropy at 298.15 K (vibrations below 60 cm^-1 counted as 60): 492.1 J/(mol K)
Rotational constants (GHz): 1.218, 0.426, 0.375

CC(=O)Cc1cccc(P(C)(C)=O)c1, C11H15O2P

Harmonic vibrations (cm^-1): 21, 32, 42, 88, 104, 126, 136, 182, 207, 208, 232, 245, 264, 304, 352, 365, 397, 440, 447, 477, 525, 557, 641, 684, 713, 727, 744, 789, 823, 851, 871, 872, 911, 918, 936, 950, 955, 1001, 1015, 1023, 1049, 1109, 1136, 1160, 1191, 1233, 1248, 1263, 1304, 1317, 1324, 1335, 1345, 1396, 1453, 1453, 1459, 1464, 1471, 1474, 1483, 1488, 1514, 1626, 1641, 1774, 3042, 3043, 3045, 3062, 3112, 3127, 3135, 3139, 3145, 3146, 3166, 3169, 3175, 3182, 3202
Zero-point energy: 148.3 kcal/mol
Entropy at 298.15 K (vibrations below 60 cm^-1 counted as 60): 520.4 J/(mol K)
Rotational constants (GHz): 1.178, 0.328, 0.291